Tautomers, computed (isolated molecules, 298.15 K, ±3 kJ/mol)

tautomer A: tautomer B; ΔH (A to B) (kJ/mol); ΔG (A to B) (kJ/mol); B at equilibrium (%)
CC=C1C=Cc2ccc(C(C)(C)C)cc2N1: CCc1ccc2ccc(C(C)(C)C)cc2n1; -59; -57; >99
C=C(O)c1ccc2ccc(CC)cc2n1: CCc1ccc2ccc(C(C)=O)nc2c1; -32; -35; >99
CC=C1C=Cc2ccc(C(F)(F)F)cc2N1: CCc1ccc2ccc(C(F)(F)F)cc2n1; -56; -53; >99
CC=C1C=Cc2ccc(C(=N)O)cc2N1: CCc1ccc2ccc(C(N)=O)cc2n1; -104; -103; >99
CCc1ccc2ccc(C(=N)O)cc2n1: CCc1ccc2ccc(C(N)=O)cc2n1; -49; -51; >99
CCc1ccc2ccc(C(=N)O)nc2c1: CCc1ccc2ccc(C(N)=O)nc2c1; -46; -49; >99